**Reaction enthalpies from bond strengths, computed (gas phase, 298.15 K, bond dissociation enthalpies in kcal/mol, machine-learned potential, ±0.5 kcal/mol)**

CN(C)C(N)C(=O)OCCN + N -> CN(C)C(N)C(=O)OCN + CN: ΔH 4.8 kcal/mol
  broken: C-C in CN(C)C(N)C(=O)OCCN 82.4, N-H in N 107.2
  formed: C-N in CN(C)C(N)C(=O)OCN 92.1, C-H in CN 92.7

CC(=O)NC1CCC(C=O)CC1 + Cl -> CC(=O)Cl + NC1CCC(C=O)CC1: ΔH 14.9 kcal/mol
  broken: C-N in CC(=O)NC1CCC(C=O)CC1 97.1, Cl-H in Cl 103.0
  formed: C-Cl in CC(=O)Cl 84.2, N-H in NC1CCC(C=O)CC1 101.0

O=CCOCC(=O)O + F -> O=CF + COCC(=O)O: ΔH -2.3 kcal/mol
  broken: C-C in O=CCOCC(=O)O 79.3, F-H in F 136.3
  formed: C-F in O=CF 120.5, C-H in COCC(=O)O 97.4

CC(C)N1CCCCC1 + F -> FN1CCCCC1 + CCC: ΔH 43.7 kcal/mol
  broken: N-C in CC(C)N1CCCCC1 78.3, F-H in F 136.3
  formed: N-F in FN1CCCCC1 72.5, C-H in CCC 98.4